# Bonds broken and formed (calculated, gas phase, 298.15 K, bond dissociation enthalpies in kJ/mol, ±2 kJ/mol)

ON1CCOC(F)C1 + methane (C) -> CN1CCOC(F)C1 + water (O); broken N-O in ON1CCOC(F)C1 253, C-H in methane (C) 438; formed N-C in CN1CCOC(F)C1 337, O-H in water (O) 496; ΔH 691 - 833 = -142 kJ/mol